Calculated conformers (gas phase, atoms numbered as in the SMILES, hydrogens last, ±0.4 kJ/mol)

**C/C(=C/[C@H](CNCO)CC(=O)Nc1ncon1)CN**

conformer: shape | energy above the lowest (kJ/mol)
- 1: C2-C3-C4-C5 -128°; C3-C4-C5-N6 -69°; C4-C5-N6-C7 161°; C5-N6-C7-O8 -77°; N6-C7-O8-H30 -47° | 0.00
- 2: C2-C3-C4-C5 -127°; C3-C4-C5-N6 69°; C4-C5-N6-C7 -98°; C5-N6-C7-O8 -68°; N6-C7-O8-H30 78°; hydrogen bond N12-H···N19 1.96 Å | 6.66
- 3: C2-C3-C4-C5 -88°; C3-C4-C5-N6 166°; C4-C5-N6-C7 143°; C5-N6-C7-O8 -70°; N6-C7-O8-H30 117°; hydrogen bond O8-H···N14 2.23 Å; hydrogen bond N12-H···O8 1.87 Å | 8.80
- 4: C2-C3-C4-C5 -75°; C3-C4-C5-N6 -57°; C4-C5-N6-C7 -176°; C5-N6-C7-O8 174°; N6-C7-O8-H30 -48° | 13.85
- 5: C2-C3-C4-C5 -106°; C3-C4-C5-N6 68°; C4-C5-N6-C7 -101°; C5-N6-C7-O8 -57°; N6-C7-O8-H30 -68° | 14.92

**C/C(=C\[C@H](CNCO)CC(=O)Nc1ncon1)CN**

- 1: C2-C3-C4-C5 -136°; C3-C4-C5-N6 176°; C4-C5-N6-C7 172°; C5-N6-C7-O8 64°; N6-C7-O8-H30 -75° | 0.00
- 2: C2-C3-C4-C5 -100°; C3-C4-C5-N6 164°; C4-C5-N6-C7 -95°; C5-N6-C7-O8 80°; N6-C7-O8-H30 64°; hydrogen bond O8-H···N17 2.21 Å | 4.50
- 3: C2-C3-C4-C5 -112°; C3-C4-C5-N6 67°; C4-C5-N6-C7 -177°; C5-N6-C7-O8 -172°; N6-C7-O8-H30 49° | 6.82
- 4: C2-C3-C4-C5 -122°; C3-C4-C5-N6 -59°; C4-C5-N6-C7 -166°; C5-N6-C7-O8 -56°; N6-C7-O8-H30 -79°; hydrogen bond N12-H···N6 1.90 Å | 7.61
- 5: C2-C3-C4-C5 -136°; C3-C4-C5-N6 -67°; C4-C5-N6-C7 164°; C5-N6-C7-O8 -172°; N6-C7-O8-H30 49° | 8.16

**C/C(=C/C(F)(F)F)c1nnnc(C(=O)Oc2cscn2)c1O**

- 1: C2-C3-C4-F5 -132°; C1-C2-C8-N9 -58°; N11-C12-C13-O14 -179°; C12-C13-O15-C16 175°; C13-O15-C16-C17 112°; hydrogen bond O22-H···O14 1.77 Å | 0.00
- 2: C2-C3-C4-F5 111°; C1-C2-C8-N9 -58°; N11-C12-C13-O14 178°; C12-C13-O15-C16 -176°; C13-O15-C16-C17 -110°; hydrogen bond O22-H···O14 1.77 Å | 0.74
- 3: C2-C3-C4-F5 -11°; C1-C2-C8-N9 -56°; N11-C12-C13-O14 179°; C12-C13-O15-C16 -178°; C13-O15-C16-C17 0°; hydrogen bond O22-H···O14 1.77 Å | 1.26
- 4: C2-C3-C4-F5 11°; C1-C2-C8-N9 58°; N11-C12-C13-O14 179°; C12-C13-O15-C16 -180°; C13-O15-C16-C17 -9°; hydrogen bond O22-H···O14 1.77 Å | 1.29

**C/C(=C/C(F)F)c1c(C(F)(F)F)c(N(C)CP(C)C)n(CO)c1O**

- 1: C2-C3-C4-F5 -120°; C1-C2-C7-C8 -59°; C7-C8-C9-F10 -26°; C8-C13-N14-C15 56°; C13-N14-C16-P17 -47°; hydrogen bond O24-H···O22 2.15 Å | 0.00
- 2: C2-C3-C4-F5 -94°; C1-C2-C7-C8 57°; C7-C8-C9-F10 -95°; C8-C13-N14-C15 -48°; C13-N14-C16-P17 157° | 7.40
- 3: C2-C3-C4-F5 -94°; C1-C2-C7-C8 58°; C7-C8-C9-F10 23°; C8-C13-N14-C15 -32°; C13-N14-C16-P17 -75° | 15.15
- 4: C2-C3-C4-F5 -153°; C1-C2-C7-C8 -69°; C7-C8-C9-F10 145°; C8-C13-N14-C15 -49°; C13-N14-C16-P17 156° | 24.49